Computed heats of reaction (isolated molecules, 298.15 K, machine-learned potential, ±0.7 kcal/mol)

reaction,type,reaction enthalpy (kcal/mol)
COC(C)CCS + ClCl (chlorine) = COC(C)(Cl)CCS + Cl (hydrogen chloride),chlorination of a saturated carbon,-33.6
CC(=O)N(C)Cc1ccc(Cl)cc1 + ClCl (chlorine) = CC(=O)N(C)Cc1ccc(Cl)cc1Cl + Cl (hydrogen chloride),chlorination of the aromatic ring,-29.0
O=C(CCO)C[N+](=O)[O-] + ClCl (chlorine) = O=C(CCO)C(Cl)[N+](=O)[O-] + Cl (hydrogen chloride),chlorination of a saturated carbon,-21.2
C=CNC(C=C)Oc1ccccc1 + Cl (hydrogen chloride) = C=CNC(CCCl)Oc1ccccc1,addition of hydrogen chloride to the C=C bond,-15.8
CC(=O)Nc1ncccc1S(C)(=O)=O + O (water) = CC(=O)O (acetic acid) + CS(=O)(=O)c1cccnc1N,hydrolysis of the C(=O)-N bond,-5.4
O=C1CC(Cl)CO1 + ClCl (chlorine) = O=C1CC(Cl)C(Cl)O1 + Cl (hydrogen chloride),chlorination of a saturated carbon,-30.8
NC1CCCC1ON=O + ClCl (chlorine) = NC1(Cl)CCCC1ON=O + Cl (hydrogen chloride),chlorination of a saturated carbon,-36.1
FC(F)(F)c1coc(Br)n1 + O[N+](=O)[O-] (nitric acid) = O=[N+]([O-])c1oc(Br)nc1C(F)(F)F + O (water),nitration of the aromatic ring with nitric acid,-15.3